# Computed bond dissociation enthalpy by substituent (gas phase, 298.15 K, from a machine-learned potential, ±0.5 kcal/mol)

substituent	molecule	product	bond dissociation enthalpy (kcal/mol)
cyano	CN(C)COC(=O)C(N)C#N	CN(C)C[O] + N#CC(N)[C]=O	102.4
tert-butyl	CN(C)COC(=O)C(N)C(C)(C)C	CN(C)C[O] + CC(C)(C)C(N)[C]=O	99.0
dimethylamino	CN(C)COC(=O)C(N)N(C)C	CN(C)C[O] + CN(C)C(N)[C]=O	99.5
benzyl	CN(C)COC(=O)C(N)Cc1ccccc1	CN(C)C[O] + NC([C]=O)Cc1ccccc1	100.0
ethynyl	C#CC(N)C(=O)OCN(C)C	C#CC(N)[C]=O + CN(C)C[O]	99.7
cyclopropyl	CN(C)COC(=O)C(N)C1CC1	CN(C)C[O] + NC([C]=O)C1CC1	99.5
H	CN(C)COC(=O)CN	CN(C)C[O] + NC[C]=O	99.0
phenyl	CN(C)COC(=O)C(N)c1ccccc1	CN(C)C[O] + NC([C]=O)c1ccccc1	101.0
chloro	CN(C)COC(=O)C(N)Cl	CN(C)C[O] + NC(Cl)[C]=O	101.6
carbamoyl	CN(C)COC(=O)C(N)C(N)=O	CN(C)C[O] + NC(=O)C(N)[C]=O	102.7
isopropyl	CC(C)C(N)C(=O)OCN(C)C	CC(C)C(N)[C]=O + CN(C)C[O]	99.8
formyl	CN(C)COC(=O)C(N)C=O	CN(C)C[O] + NC([C]=O)C=O	101.1

substituent	molecule	product	bond dissociation enthalpy (kcal/mol)
acetoxy	CC(=O)OCNC(=O)NCC(F)(F)F	CC(=O)OCNC([NH])=O + [CH2]C(F)(F)F	93.5
acetyl	CC(=O)CNC(=O)NCC(F)(F)F	CC(=O)CNC([NH])=O + [CH2]C(F)(F)F	92.8
amino	NCNC(=O)NCC(F)(F)F	[NH]C(=O)NCN + [CH2]C(F)(F)F	92.4
cyano	N#CCNC(=O)NCC(F)(F)F	N#CCNC([NH])=O + [CH2]C(F)(F)F	93.1
fluoro	O=C(NCF)NCC(F)(F)F	[NH]C(=O)NCF + [CH2]C(F)(F)F	93.3
methylthio	CSCNC(=O)NCC(F)(F)F	CSCNC([NH])=O + [CH2]C(F)(F)F	92.5
benzyl	O=C(NCCc1ccccc1)NCC(F)(F)F	[NH]C(=O)NCCc1ccccc1 + [CH2]C(F)(F)F	92.9
chloro	O=C(NCCl)NCC(F)(F)F	[NH]C(=O)NCCl + [CH2]C(F)(F)F	93.3
vinyl	C=CCNC(=O)NCC(F)(F)F	C=CCNC([NH])=O + [CH2]C(F)(F)F	92.1
carbamoyl	NC(=O)CNC(=O)NCC(F)(F)F	[NH]C(=O)NCC(N)=O + [CH2]C(F)(F)F	92.2
ethyl	CCCNC(=O)NCC(F)(F)F	CCCNC([NH])=O + [CH2]C(F)(F)F	91.7
trifluoromethyl	O=C(NCC(F)(F)F)NCC(F)(F)F	[NH]C(=O)NCC(F)(F)F + [CH2]C(F)(F)F	92.9

substituent	molecule	product	bond dissociation enthalpy (kcal/mol)
amino	CS(=O)(=O)C(O)(C#N)CN	CS(=O)(=O)[C](C#N)CN + [OH]	91.0
methoxy	COCC(O)(C#N)S(C)(=O)=O	COC[C](C#N)S(C)(=O)=O + [OH]	88.8
nitro	CS(=O)(=O)C(O)(C#N)C[N+](=O)[O-]	CS(=O)(=O)[C](C#N)C[N+](=O)[O-] + [OH]	86.1
4-chlorophenyl	CS(=O)(=O)C(O)(C#N)Cc1ccc(Cl)cc1	CS(=O)(=O)[C](C#N)Cc1ccc(Cl)cc1 + [OH]	87.4
ethyl	CCCC(O)(C#N)S(C)(=O)=O	CCC[C](C#N)S(C)(=O)=O + [OH]	87.1
methylsulfonyl	CS(=O)(=O)CC(O)(C#N)S(C)(=O)=O	CS(=O)(=O)C[C](C#N)S(C)(=O)=O + [OH]	87.1
isopropenyl	C=C(C)CC(O)(C#N)S(C)(=O)=O	C=C(C)C[C](C#N)S(C)(=O)=O + [OH]	86.6
2-oxopropyl	CC(=O)CCC(O)(C#N)S(C)(=O)=O	CC(=O)CC[C](C#N)S(C)(=O)=O + [OH]	89.1
H	CC(O)(C#N)S(C)(=O)=O	C[C](C#N)S(C)(=O)=O + [OH]	87.3